Calculated positions (Å), relaxed positions (Å), forces (kcal/mol/Å, ±0.2) and work on the way back, half of force times distance (kcal/mol), distorted molecules. Atoms in the order of the SMILES, hydrogens last

## COC(=O)/C=C\C(=O)CC(C)=O

22
positions, relaxed positions, forces, work
C -1.739 2.940 0.193 -1.728 2.945 0.217 24.2 2.0 9.7 0.3
O -0.320 2.593 0.663 -0.381 2.652 0.608 -93.3 102.0 7.3 5.7
C 0.096 1.553 0.151 0.102 1.508 0.119 34.7 -173.2 -106.0 5.7
O -0.544 0.725 -0.685 -0.528 0.765 -0.600 61.8 91.4 88.8 6.1
C 1.555 1.290 0.602 1.483 1.262 0.571 -45.4 -3.0 -21.9 2.0
C 2.201 0.226 0.124 2.166 0.209 0.125 13.0 2.9 12.5 -0.2
C 1.735 -0.753 -0.913 1.684 -0.763 -0.914 -38.1 5.3 73.4 0.9
O 1.983 -0.566 -2.047 1.943 -0.579 -2.079 12.7 -4.9 -53.4 0.6
C 0.970 -1.993 -0.356 1.019 -2.045 -0.443 54.9 -36.4 -117.7 7.4
C -0.158 -1.813 0.517 -0.154 -1.819 0.500 -60.6 -22.8 -100.3 0.8
C -1.537 -2.125 -0.105 -1.523 -2.072 -0.063 8.8 143.1 54.7 5.0
O 0.014 -1.454 1.600 0.037 -1.482 1.647 7.5 37.0 124.7 2.5
H -2.054 3.846 0.683 -1.970 3.888 0.690 12.1 6.1 5.6 0.7
H -2.324 2.139 0.555 -2.395 2.158 0.559 -16.0 -19.2 2.3 0.4
H -1.842 3.041 -0.890 -1.794 3.027 -0.865 14.2 -5.5 6.5 0.5
H 1.948 2.030 1.293 1.909 1.955 1.280 3.1 -8.8 -1.3 0.3
H 3.192 -0.007 0.499 3.172 0.029 0.484 2.0 3.7 -0.6 0.1
H 0.742 -2.551 -1.373 0.733 -2.601 -1.332 1.6 20.6 47.9 0.5
H 1.727 -2.609 0.126 1.771 -2.607 0.117 2.4 0.0 7.0 0.0
H -1.620 -3.079 -0.256 -1.622 -3.134 -0.291 -10.8 -126.9 -29.5 4.0
H -1.700 -1.500 -0.987 -1.646 -1.517 -0.991 4.8 -8.7 0.5 0.2
H -2.277 -1.818 0.661 -2.280 -1.779 0.658 6.2 -4.8 -10.3 -0.1

Sum of the work: 43.2 kcal/mol. Energy above the relaxed shape: 43.5 kcal/mol

## O=C[C@@H](/C=C/c1ccccc1)C(=O)O

24
positions, relaxed positions, forces, work
O -1.121 -3.388 2.423 -1.121 -3.388 2.423 7.3 5.4 -3.5 0.0
C -0.318 -2.567 2.068 -0.318 -2.567 2.068 37.0 -19.3 -20.0 0.0
C -0.496 -1.057 2.223 -0.496 -1.057 2.223 2.8 -0.9 -1.7 0.0
C -0.503 -0.437 0.858 -0.503 -0.437 0.858 0.0 0.4 -0.1 0.0
C 0.592 0.087 0.297 0.592 0.087 0.297 0.1 -0.2 0.0 0.0
C 0.689 0.662 -1.049 0.689 0.662 -1.049 0.6 0.0 0.9 0.0
C 1.954 0.950 -1.567 1.954 0.950 -1.567 -0.1 -0.1 -0.2 0.0
C 2.101 1.487 -2.841 2.101 1.487 -2.841 -0.2 0.1 0.6 0.0
C 0.979 1.753 -3.614 0.979 1.753 -3.614 -0.6 0.0 -0.1 0.0
C -0.289 1.478 -3.105 -0.289 1.478 -3.105 -0.2 0.3 -0.8 0.0
C -0.434 0.939 -1.836 -0.434 0.939 -1.836 -0.7 -0.2 -0.6 0.0
C -1.771 -0.789 2.987 -1.771 -0.789 2.987 0.6 -0.5 0.9 0.0
O -2.831 -0.524 2.493 -2.831 -0.524 2.493 -1.0 0.3 -0.7 0.0
O -1.574 -0.908 4.311 -1.574 -0.908 4.311 0.7 -0.1 -0.5 0.0
H 0.714 -2.878 1.512 0.620 -2.850 1.562 -46.5 15.0 25.0 3.0
H 0.359 -0.701 2.801 0.359 -0.701 2.801 -0.1 -0.3 -0.1 0.0
H -1.447 -0.484 0.332 -1.447 -0.484 0.332 0.0 -0.1 0.0 0.0
H 1.515 0.095 0.871 1.515 0.095 0.871 -0.2 -0.1 -0.1 0.0
H 2.830 0.746 -0.965 2.830 0.746 -0.965 0.0 0.1 0.0 0.0
H 3.088 1.698 -3.224 3.088 1.698 -3.224 0.4 0.2 -0.2 0.0
H 1.086 2.177 -4.602 1.086 2.177 -4.602 0.0 -0.2 0.0 0.0
H -1.167 1.690 -3.700 -1.167 1.690 -3.700 0.5 -0.1 0.5 0.0
H -1.426 0.743 -1.453 -1.426 0.743 -1.453 0.2 0.1 0.2 0.0
H -2.436 -0.795 4.729 -2.436 -0.795 4.729 -0.6 0.2 0.3 0.0

Sum of the work: 3.0 kcal/mol. Energy above the relaxed shape: 3.3 kcal/mol